**Enthalpies of isomers, calculated (isolated molecules, 298.15 K)**

C6H10S2 (±0.8 kJ/mol):

isomer: relative enthalpy (kJ/mol)
CS/C=C(\S)C1CC1: 0.0
CS/C=C(/S)C1CC1: 6.1

C5H6Br2O (±1.5 kJ/mol):

O=C1[C@H](Br)CC[C@H]1Br: 0.0
O=C(/C=C/CBr)CBr: 61.6
C=CO[C@H](Br)/C=C\Br: 152.5

C5H13N3O3S (±0.9 kJ/mol):

NC[C@H]1CCN[C@@H](S(N)(=O)=O)O1: 0.0
NC[C@H]1CCN[C@H](S(N)(=O)=O)O1: 5.8